## Bonds broken and formed (calculated, isolated molecules, 298.15 K, bond dissociation enthalpies in kcal/mol, from a machine-learned potential, ±0.4 kcal/mol)

CC(Cl)Br + methane (C) -> CC(C)Cl + hydrogen bromide (Br)
Broken: C-Br in CC(Cl)Br 65.1, C-H in methane (C) 104.7
Formed: C-C in CC(C)Cl 88.6, Br-H in hydrogen bromide (Br) 87.2
ΔH = 169.8 - 175.8 = -6.0 kcal/mol